## Interaction energies of CSC(C)=S and CN (methylamine), S···H (computed, isolated molecules, molecules kept rigid in the shapes that they have in contact, zero with the same shapes far apart, from a machine-learned potential, ±0.1 kcal/mol)

distance (Å): interaction energy (kcal/mol)
2.39: -2.7
2.59: -4.2
2.79: -4.6
2.99: -4.4
3.19: -3.9
3.49: -3.1
3.79: -2.3
4.29: -1.4
4.79: -0.9
5.79: -0.4
6.79: -0.2
8.79: -0.1